# Deprotonation enthalpies, computed (isolated molecules, 298.15 K, machine-learned potential, ±2 kJ/mol)

## CC(=O)C(=O)C(=O)F

ion formed	atom	deprotonation enthalpy (kJ/mol)
[CH2-]C(=O)C(=O)C(=O)F	C	1418

## CC(=O)C(=O)C(C)(C)C

ion formed	atom	deprotonation enthalpy (kJ/mol)
[CH2-]C(=O)C(=O)C(C)(C)C	C	1483